Calculated tautomeric equilibria (isolated molecules, 298.15 K, ±0.03 eV)

tautomer A	tautomer B	ΔH (A to B) (eV)	ΔG (A to B) (eV)
CC(=O)c1ccc2nc(C)[nH]c2c1	C=C(O)C1C=Cc2nc(=C)[nH]c2=C1	2.337	2.343
CC(=O)c1ccc2nc(C)[nH]c2c1	C=C(O)c1ccc2nc(C)[nH]c2c1	0.574	0.587
CC(=O)c1ccc2nc(C)[nH]c2c1	CC(=O)C1C=CC2=NC(C)=NC2=C1	1.518	1.505
CC(=O)c1ccc2nc(C)[nH]c2c1	C=C(O)C1C=CC2=NC(C)=NC2=C1	2.019	2.031
CC(=O)c1ccc2nc(CN)[nH]c2c1	C=C(O)c1ccc2[nH]c(CN)nc2c1	0.594	0.609
CC(=O)c1ccc2nc(CN)[nH]c2c1	CC(O)=c1ccc2c(c1)N=C(CN)N=2	1.397	1.367
CC(=O)c1ccc2nc(CN)[nH]c2c1	CC(=O)c1ccc2[nH]c(CN)nc2c1	0.001	0.000
CC(=O)c1ccc2nc(CN)[nH]c2c1	CC(=O)C1C=CC2=NC(CN)=NC2=C1	1.602	1.568
CC(=O)c1ccc2nc(CO)[nH]c2c1	C=C(O)c1ccc2[nH]c(CO)nc2c1	0.592	0.618
CC(=O)c1ccc2nc(CO)[nH]c2c1	CC(=O)C1C=CC2=NC(CO)=NC2=C1	1.487	1.478
CC(=O)c1ccc2nc(CO)[nH]c2c1	C=C(O)c1ccc2nc(CO)[nH]c2c1	0.573	0.585
CC(=O)c1ccc2nc(CO)[nH]c2c1	C=C(O)C1C=CC2=NC(CO)=NC2=C1	1.975	1.993
CC(=O)c1ccc2nc(Cl)[nH]c2c1	CC(=O)C1C=CC2=NC(Cl)=NC2=C1	1.479	1.458
CC(=O)c1ccc2nc(Cl)[nH]c2c1	CC(O)=c1ccc2c(c1)N=C(Cl)N=2	1.240	1.219
CC(=O)c1ccc2nc(Cl)[nH]c2c1	C=C(O)C1C=CC2=NC(Cl)=NC2=C1	1.966	1.969
CC(=O)c1ccc2nc(Cl)[nH]c2c1	C=C(O)c1ccc2nc(Cl)[nH]c2c1	0.554	0.566
CC(=O)c1ccc2nc(F)[nH]c2c1	CC(=O)c1ccc2[nH]c(F)nc2c1	0.011	0.009
CC(=O)c1ccc2nc(F)[nH]c2c1	C=C(O)c1ccc2[nH]c(F)nc2c1	0.582	0.594
CC(=O)c1ccc2nc(F)[nH]c2c1	CC(=O)C1C=CC2=NC(F)=NC2=C1	1.374	1.354
CC(=O)c1ccc2nc(F)[nH]c2c1	C=C(O)c1ccc2nc(F)[nH]c2c1	0.561	0.574
CC(=O)c1ccc2nc(N(C)C)[nH]c2c1	C=C(O)c1ccc2[nH]c(N(C)C)nc2c1	0.627	0.641
CC(=O)c1ccc2nc(N(C)C)[nH]c2c1	CC(=O)C1C=CC2=NC(N(C)C)=NC2=C1	1.203	1.171
CC(=O)c1ccc2nc(N(C)C)[nH]c2c1	CC(O)=c1ccc2c(c1)N=C(N(C)C)N=2	1.027	0.997
CC(=O)c1ccc2nc(N(C)C)[nH]c2c1	C=C(O)C1C=CC2=NC(N(C)C)=NC2=C1	1.724	1.721
CC(=O)c1ccc2nc(O)[nH]c2c1	C=C(O)c1ccc2nc(O)[nH]c2c1	0.579	0.592
CC(=O)c1ccc2nc(O)[nH]c2c1	C=C(O)C1C=CC2=NC(=O)NC2=C1	1.479	1.472
CC(=O)c1ccc2nc(O)[nH]c2c1	CC(O)=c1ccc2c(c1)N=C(O)N=2	1.211	1.195
CC(=O)c1ccc2nc(O)[nH]c2c1	CC(O)=c1ccc2c(c1)NC(=O)N=2	0.833	0.819
CC(=O)c1ccc2nc(S)[nH]c2c1	CC(O)=c1ccc2c(c1)N=C(S)N=2	1.193	1.188
CC(=O)c1ccc2nc(S)[nH]c2c1	C=C(O)c1ccc2nc(S)[nH]c2c1	0.567	0.578
CC(=O)c1ccc2nc(S)[nH]c2c1	CC(O)=c1ccc2c(c1)NC(=S)N=2	0.999	1.017
CC(=O)c1ccc2nc(S)[nH]c2c1	CC(=O)C1C=CC2=NC(S)=NC2=C1	1.409	1.405
CC(=O)c1ccc2nc([N+](=O)[O-])[nH]c2c1	CC(O)=c1ccc2c(c1)N=C([N+](=O)[O-])N=2	1.340	1.313
CC(=O)c1ccc2nc([N+](=O)[O-])[nH]c2c1	C=C(O)c1ccc2nc([N+](=O)[O-])[nH]c2c1	0.514	0.527
CC(=O)c1ccc2nc([N+](=O)[O-])[nH]c2c1	C=C(O)c1ccc2[nH]c([N+](=O)[O-])nc2c1	0.541	0.553
CC(=O)c1ccc2nc([N+](=O)[O-])[nH]c2c1	CC(=O)C1C=CC2=NC([N+](=O)[O-])=NC2=C1	1.666	1.638
CC(=O)c1ccc2nc[nH]c2c1	CC(O)=c1ccc2c(c1)N=CN=2	1.356	1.336
CC(=O)c1ccc2nc[nH]c2c1	CC(=O)c1ccc2[nH]cnc2c1	-0.001	-0.003
CC(=O)c1ccc2nc[nH]c2c1	CC(=O)C1C=CC2=NC=NC2=C1	1.573	1.544
CC(=O)c1ccc2nc[nH]c2c1	C=C(O)c1ccc2nc[nH]c2c1	0.561	0.575
CC(=O)c1nc2ccc(C#N)cc2[nH]1	C=C(O)c1nc2cc(C#N)ccc2[nH]1	0.450	0.483
CC(=O)c1nc2ccc(C#N)cc2[nH]1	C=C(O)C1N=c2ccc(C#N)cc2=N1	2.143	2.170
CC(=O)c1nc2ccc(C#N)cc2[nH]1	CC(O)=C1N=c2ccc(C#N)cc2=N1	0.978	1.000
CC(=O)c1nc2ccc(C#N)cc2[nH]1	CC(=O)c1nc2cc(C#N)ccc2[nH]1	-0.008	-0.009
CC(=O)c1nc2ccc(C(N)=O)cc2[nH]1	CC(=O)C1=Nc2cc(=C(N)O)ccc2=N1	1.694	1.689
CC(=O)c1nc2ccc(C(N)=O)cc2[nH]1	CC(O)=C1N=c2ccc(C(N)=O)cc2=N1	0.986	1.008
CC(=O)c1nc2ccc(C(N)=O)cc2[nH]1	C=C(O)c1nc2ccc(C(=N)O)cc2[nH]1	0.949	0.994
CC(=O)c1nc2ccc(C(N)=O)cc2[nH]1	CC(O)=C1N=c2ccc(C(=N)O)cc2=N1	1.504	1.537